Conformers, calculated (gas phase, atoms numbered as in the SMILES, hydrogens last, machine-learned potential, ±0.1 kcal/mol)

**O=C(O)[C@H](O)/C=C/CF**

conformer	shape	relative energy (kcal/mol)
1	O1-C2-O3-H10 1°; O1-C2-C4-O5 6°; C2-C4-O5-H12 -5°; C2-C4-C6-C7 118°; C6-C7-C8-F9 1°; hydrogen bond O5-H···O1 2.05 Å	0.00
2	O1-C2-O3-H10 0°; O1-C2-C4-O5 5°; C2-C4-O5-H12 -4°; C2-C4-C6-C7 119°; C6-C7-C8-F9 -121°; hydrogen bond O5-H···O1 2.06 Å	0.66
3	O1-C2-O3-H10 1°; O1-C2-C4-O5 8°; C2-C4-O5-H12 -5°; C2-C4-C6-C7 -115°; C6-C7-C8-F9 -122°; hydrogen bond O5-H···O1 2.05 Å	1.60
4	O1-C2-O3-H10 0°; O1-C2-C4-O5 6°; C2-C4-O5-H12 -4°; C2-C4-C6-C7 -111°; C6-C7-C8-F9 125°; hydrogen bond O5-H···O1 2.05 Å	1.62

**O=C(O)[C@H](O)/C=C/Cc1ccccc1**

conformer	shape	relative energy (kcal/mol)
1	O1-C2-O3-H15 1°; O1-C2-C4-O5 9°; C2-C4-O5-H17 -9°; C2-C4-C6-C7 118°; C6-C7-C8-C9 1°; hydrogen bond O5-H···O1 2.06 Å	0.00
2	O1-C2-O3-H15 1°; O1-C2-C4-O5 7°; C2-C4-O5-H17 -8°; C2-C4-C6-C7 119°; C6-C7-C8-C9 -118°; hydrogen bond O5-H···O1 2.06 Å	0.69
3	O1-C2-O3-H15 1°; O1-C2-C4-O5 8°; C2-C4-O5-H17 -6°; C2-C4-C6-C7 -118°; C6-C7-C8-C9 -1°; hydrogen bond O5-H···O1 2.05 Å	0.87
4	O1-C2-O3-H15 -1°; O1-C2-C4-O5 2°; C2-C4-O5-H17 1°; C2-C4-C6-C7 -116°; C6-C7-C8-C9 -117°; hydrogen bond O5-H···O1 2.05 Å	0.94
5	O1-C2-O3-H15 0°; O1-C2-C4-O5 5°; C2-C4-O5-H17 -3°; C2-C4-C6-C7 -116°; C6-C7-C8-C9 -118°; hydrogen bond O5-H···O1 2.05 Å	1.04

**O=C(O)[C@H](O)/C=C\Cc1ccccc1**

conformer	shape	relative energy (kcal/mol)
1	O1-C2-O3-H15 0°; O1-C2-C4-O5 10°; C2-C4-O5-H17 -9°; C2-C4-C6-C7 -118°; C6-C7-C8-C9 119°; hydrogen bond O5-H···O1 2.07 Å	0.00
2	O1-C2-O3-H15 1°; O1-C2-C4-O5 11°; C2-C4-O5-H17 -10°; C2-C4-C6-C7 -102°; C6-C7-C8-C9 -120°; hydrogen bond O5-H···O1 2.07 Å	0.04
3	O1-C2-O3-H15 1°; O1-C2-C4-O5 12°; C2-C4-O5-H17 -10°; C2-C4-C6-C7 -116°; C6-C7-C8-C9 120°; hydrogen bond O5-H···O1 2.07 Å	0.05
4	O1-C2-O3-H15 1°; O1-C2-C4-O5 10°; C2-C4-O5-H17 -8°; C2-C4-C6-C7 -121°; C6-C7-C8-C9 -106°; hydrogen bond O5-H···O1 2.07 Å	0.16
5	O1-C2-O3-H15 180°; O1-C2-C4-O5 2°; C2-C4-O5-H17 1°; C2-C4-C6-C7 -113°; C6-C7-C8-C9 71°; hydrogen bond O5-H···O1 1.99 Å	0.39

**O=C(O)[C@H](O)/C=C/Oc1ccccc1**

conformer	shape	relative energy (kcal/mol)
1	O1-C2-O3-H15 1°; O1-C2-C4-O5 5°; C2-C4-O5-H17 -4°; C2-C4-C6-C7 114°; C6-C7-O8-C9 -154°; hydrogen bond O5-H···O1 2.05 Å	0.00
2	O1-C2-O3-H15 1°; O1-C2-C4-O5 7°; C2-C4-O5-H17 -5°; C2-C4-C6-C7 -121°; C6-C7-O8-C9 -153°; hydrogen bond O5-H···O1 2.06 Å	0.86
3	O1-C2-O3-H15 0°; O1-C2-C4-O5 33°; C2-C4-O5-H17 -46°; C2-C4-C6-C7 4°; C6-C7-O8-C9 -156°	1.95
4	O1-C2-O3-H15 177°; O1-C2-C4-O5 -168°; C2-C4-O5-H17 -155°; C2-C4-C6-C7 -123°; C6-C7-O8-C9 -156°; hydrogen bond O3-H···O5 1.90 Å	2.26
5	O1-C2-O3-H15 0°; O1-C2-C4-O5 28°; C2-C4-O5-H17 -42°; C2-C4-C6-C7 11°; C6-C7-O8-C9 -2°	2.39

**O=C(O)/C=C\[C@H](O)Br**

conformer	shape	relative energy (kcal/mol)
1	O1-C2-O3-H9 0°; O1-C2-C4-C5 -3°; C4-C5-C6-O7 -141°; C5-C6-O7-H13 177°	0.00
2	O1-C2-O3-H9 1°; O1-C2-C4-C5 180°; C4-C5-C6-O7 -144°; C5-C6-O7-H13 178°	1.62
3	O1-C2-O3-H9 1°; O1-C2-C4-C5 -170°; C4-C5-C6-O7 28°; C5-C6-O7-H13 -49°	2.40
4	O1-C2-O3-H9 0°; O1-C2-C4-C5 14°; C4-C5-C6-O7 -76°; C5-C6-O7-H13 80°; hydrogen bond O7-H···O1 2.06 Å	2.66
5	O1-C2-O3-H9 180°; O1-C2-C4-C5 1°; C4-C5-C6-O7 25°; C5-C6-O7-H13 -41°; hydrogen bond O7-H···O1 1.68 Å	3.22

**O=C(O)/C=C\[C@H](O)C(F)(F)F**

conformer	shape	relative energy (kcal/mol)
1	O1-C2-O3-H12 0°; O1-C2-C4-C5 11°; C4-C5-C6-O7 -69°; C5-C6-O7-H16 75°; C5-C6-C8-F9 -57°; hydrogen bond O7-H···O1 1.97 Å	0.00
2	O1-C2-O3-H12 0°; O1-C2-C4-C5 1°; C4-C5-C6-O7 31°; C5-C6-O7-H16 -49°; C5-C6-C8-F9 -173°; hydrogen bond O7-H···O1 1.74 Å	0.60
3	O1-C2-O3-H12 0°; O1-C2-C4-C5 0°; C4-C5-C6-O7 -144°; C5-C6-O7-H16 174°; C5-C6-C8-F9 -66°	1.25
4	O1-C2-O3-H12 1°; O1-C2-C4-C5 -175°; C4-C5-C6-O7 -146°; C5-C6-O7-H16 176°; C5-C6-C8-F9 55°	2.89
5	O1-C2-O3-H12 2°; O1-C2-C4-C5 -164°; C4-C5-C6-O7 -80°; C5-C6-O7-H16 72°; C5-C6-C8-F9 -58°	3.26